Enthalpies of isomers of C9H16N4S2, computed (isolated molecules, 298.15 K, from a machine-learned potential, ±3 kJ/mol)

isomer: enthalpy above the lowest of these (kJ/mol)
- C=CN(C)Cn1ncc([C@@H](N)SC)c1S: 31
- CS[C@@H]1SCCC[C@@H]1CCn1cnnn1: 0